Computed reaction energies (gas phase, 298.15 K, ±0.7 kcal/mol)

| reaction | reaction enthalpy (kcal/mol) | Gibbs energy of reaction (kcal/mol) | log10 K |
| --- | --- | --- | --- |
| O=[N+]([O-])C=CCOC(F)(F)F + O → O=[N+]([O-])C(O)CCOC(F)(F)F | -16.2 | -4.2 | 3.1 |